**Reaction energies, computed (isolated molecules, 298.15 K, ±0.03 eV)**

reaction: type; ΔH (eV); Gibbs energy of reaction (eV)
C=CN1CCC(SC)CC1 + [H][H] (hydrogen) → CCN1CCC(SC)CC1: hydrogenation of the C=C bond; -1.097; -0.727
C=CN1CCC(SC)CC1 + ClCl (chlorine) → C=CN1CCC(SCCl)CC1 + Cl (hydrogen chloride): chlorination of a saturated carbon; -1.204; -1.157
CCc1ccc(SC)nn1 + ClCl (chlorine) → CCc1cc(Cl)c(SC)nn1 + Cl (hydrogen chloride): chlorination of the aromatic ring; -1.240; -1.208
CCc1ccc(SC)nn1 + ClCl (chlorine) → CSc1ccc(CCCl)nn1 + Cl (hydrogen chloride): chlorination of a saturated carbon; -1.257; -1.218
COP(=O)(CCCN)OC + C (methane) → CCCN + COP(C)(=O)OC: exchange of groups with methane; 0.127; -0.008
COP(=O)(CCCN)OC + O (water) → CO (methanol) + COP(=O)(O)CCCN: hydrolysis of the phosphate; 0.023; 0.030
CCc1c[nH]c(C(=O)O)n1 + CN (methylamine) → CCc1c[nH]c(C(=O)NC)n1 + O (water): condensation of the acid with methylamine; -0.452; -0.437
CCc1c[nH]c(C(=O)O)n1 + ClCl (chlorine) → O=C(O)c1nc(CCCl)c[nH]1 + Cl (hydrogen chloride): chlorination of a saturated carbon; -1.246; -1.211
COc1nc(S)no1 + ClCl (chlorine) → Sc1noc(OCCl)n1 + Cl (hydrogen chloride): chlorination of a saturated carbon; -1.165; -1.139
C=C(C)C(F)Cc1ccc(Cl)cc1 + O[N+](=O)[O-] (nitric acid) → C=C(C)C(F)Cc1ccc(Cl)c([N+](=O)[O-])c1 + O (water): nitration of the aromatic ring with nitric acid; -1.022; -0.940
C=C(C)C(F)Cc1ccc(Cl)cc1 + [H][H] (hydrogen) → CC(C)C(F)Cc1ccc(Cl)cc1: hydrogenation of the C=C bond; -1.275; -0.873
COc1ncc(OCCl)cn1 + O[N+](=O)[O-] (nitric acid) → COc1ncc(OCCl)c([N+](=O)[O-])n1 + O (water): nitration of the aromatic ring with nitric acid; -1.042; -0.993
COc1ncc(OCCl)cn1 + ClCl (chlorine) → COc1ncc(OC(Cl)Cl)cn1 + Cl (hydrogen chloride): chlorination of a saturated carbon; -1.167; -1.133
CCC(C)(C)CCc1ccccc1 + ClCl (chlorine) → CC(Cl)C(C)(C)CCc1ccccc1 + Cl (hydrogen chloride): chlorination of a saturated carbon; -1.359; -1.320
CCC(C)(C)CCc1ccccc1 + C (methane) → CCC(C)C + CCCc1ccccc1: exchange of groups with methane; 0.182; 0.032
CC(C)C(NC(=O)c1ccccc1)C(C)(C)C + O[N+](=O)[O-] (nitric acid) → CC(C)C(NC(=O)c1cccc([N+](=O)[O-])c1)C(C)(C)C + O (water): nitration of the aromatic ring with nitric acid; -1.314; -1.244
CC(C)C(NC(=O)c1ccccc1)C(C)(C)C + ClCl (chlorine) → CC(C)C(NC(=O)c1ccccc1)C(C)(C)CCl + Cl (hydrogen chloride): chlorination of a saturated carbon; -1.284; -1.239
C=C(O)Cc1ccc([N+](=O)[O-])cc1 + BrBr (bromine) → O=[N+]([O-])c1ccc(CC(O)(Br)CBr)cc1: addition of bromine to the C=C bond; -1.154; -0.615
C=C(O)Cc1ccc([N+](=O)[O-])cc1 + O[N+](=O)[O-] (nitric acid) → C=C(O)Cc1ccc([N+](=O)[O-])c([N+](=O)[O-])c1 + O (water): nitration of the aromatic ring with nitric acid; -0.834; -0.762
CC(=O)C(Br)CCBr + NO (hydroxylamine) → CC(=NO)C(Br)CCBr + O (water): oxime formation; -0.497; -0.426
CC(=O)C(Br)CCBr + CO (methanol) → COC(C)(O)C(Br)CCBr: addition of methanol to the carbonyl group; -0.367; 0.232
NCCOC(=O)Cc1ccccc1 + ClCl (chlorine) → NC(Cl)COC(=O)Cc1ccccc1 + Cl (hydrogen chloride): chlorination of a saturated carbon; -1.471; -1.437
NCCOC(=O)Cc1ccccc1 + O[N+](=O)[O-] (nitric acid) → NCCOC(=O)Cc1ccc([N+](=O)[O-])cc1 + O (water): nitration of the aromatic ring with nitric acid; -1.311; -1.246